**Calculated tautomers (isolated molecules, 298.15 K, ±2 kJ/mol)**

tautomer A                 tautomer B                 ΔH (A to B) (kJ/mol)  ΔG (A to B) (kJ/mol)  B at equilibrium (%)
O=CC1CCN(CO)C(=O)C1        O=C1CC(=CO)CCN1CO          30                    31                    <1
O=CC1CCN(CO)C(=O)C1        O=CC1C=C(O)N(CO)CC1        91                    92                    <1
O=CC1CCN(CO)C(=O)C1        OC=C1C=C(O)N(CO)CC1        109                   112                   <1
O=CC1CCN(Cl)C(=O)C1        O=C1CC(=CO)CCN1Cl          29                    29                    <1
O=CC1CCN(Cl)C(=O)C1        O=CC1C=C(O)N(Cl)CC1        73                    74                    <1
O=CC1CCN(Cl)C(=O)C1        OC=C1C=C(O)N(Cl)CC1        84                    85                    <1
O=CC1CCN(F)C(=O)C1         O=C1CC(=CO)CCN1F           28                    28                    <1
O=CC1CCN(F)C(=O)C1         OC=C1C=C(O)N(F)CC1         69                    70                    <1
O=CC1CCN(F)C(=O)C1         O=CC1C=C(O)N(F)CC1         55                    56                    <1
O=CC1CCN(S)C(=O)C1         O=CC1C=C(O)N(S)CC1         68                    71                    <1
O=CC1CCN(S)C(=O)C1         OC=C1C=C(O)N(S)CC1         83                    87                    <1
O=CC1CCN(S)C(=O)C1         O=C1CC(=CO)CCN1S           30                    30                    <1
O=CC1CCN(c2ccccc2)C(=O)C1  OC=C1C=C(O)N(c2ccccc2)CC1  91                    93                    <1
O=CC1CCN(c2ccccc2)C(=O)C1  O=CC1C=C(O)N(c2ccccc2)CC1  75                    76                    <1
O=CC1CCN(c2ccccc2)C(=O)C1  O=C1CC(=CO)CCN1c1ccccc1    29                    30                    <1
O=CN1CCC(C(=O)O)CC1=O      O=CN1CCC(=C(O)O)C=C1O      145                   147                   <1
O=CN1CCC(C(=O)O)CC1=O      O=CN1CCC(=C(O)O)CC1=O      101                   100                   <1
O=CN1CCC(C(=O)O)CC1=O      O=CN1CCC(C(=O)O)C=C1O      59                    63                    <1